# Electron affinities of radicals (computed, isolated molecules, 298.15 K, ±0.5 kcal/mol)

radical: anion; electron affinity (kcal/mol)
CC(=O)OC=C[CH]S(C)(=O)=O: CC(=O)OC=C[CH-]S(C)(=O)=O; 50.3
O=C([CH]Br)C=CCCO: O=C(C=CCCO)[CH-]Br; 54.5
[CH2]S(=O)(=O)CC=COC(C)=O: [CH2-]S(=O)(=O)CC=COC(C)=O; 54.8
COCC1=CC(F)=C[N]1: COCc1cc(F)c[n-]1; 56.7
[O]CCC=CC(=O)CBr: O=C(C=CCC[O-])CBr; 57.2
[CH2]C(=O)OC=CCS(C)(=O)=O: [CH2-]C(=O)OC=CCS(C)(=O)=O; 62.5